Tautomers (calculated, isolated molecules, 298.15 K, machine-learned potential, ±0.3 kcal/mol):

tautomer A	tautomer B	ΔH (A to B) (kcal/mol)	ΔG (A to B) (kcal/mol)
NCc1ncn[nH]1	NCc1nnc[nH]1	5.7	5.5
NCc1nc[nH]n1	NCc1nnc[nH]1	4.1	4.2
CC=C1NC(F)=CS1	CCc1nc(F)cs1	-24.9	-24.0
N=CC(N)O	NCC(N)=O	-21.6	-22.1
NC=C(N)O	NCC(N)=O	-20.7	-21.2
N=C(O)CN	NCC(N)=O	-12.1	-12.5